Acidities, calculated (isolated molecules, 298.15 K, from a machine-learned potential, ±0.5 kcal/mol):

CSC(=O)C(=O)B(O)O:

ion formed: atom, deprotonation enthalpy (kcal/mol)
- CSC(=O)C(=O)B([O-])O: O, 345.5

CSC(=O)C(=O)C(=O)O:

- CSC(=O)C(=O)C(=O)[O-]: O, 324.4

CSC(=O)C(=O)C(C)=O:

- [CH2-]C(=O)C(=O)C(=O)SC: C, 347.2

CSC(=O)C(=O)CF:

- CSC(=O)C(=O)[CH-]F: C, 343.7

CSC(=O)C(=O)Cc1ccccc1:

- CSC(=O)C(=O)[CH-]c1ccccc1: C, 334.3